Calculated vibrations (gas phase, harmonic):

**CNc1ccc(NC)c(C(/N=C/c2ncncc2C=O)=N\O)c1, C15H16N6O2**

Harmonic vibrations (cm^-1): 16, 24, 31, 56, 77, 83, 99, 114, 126, 152, 168, 187, 198, 214, 240, 244, 258, 272, 279, 303, 332, 355, 365, 383, 407, 423, 430, 448, 477, 506, 527, 551, 565, 580, 597, 630, 661, 672, 703, 717, 746, 765, 803, 808, 826, 840, 892, 912, 918, 940, 950, 984, 1000, 1017, 1025, 1069, 1091, 1104, 1138, 1150, 1154, 1156, 1184, 1194, 1196, 1205, 1245, 1278, 1282, 1308, 1324, 1337, 1348, 1369, 1387, 1420, 1424, 1428, 1465, 1468, 1484, 1495, 1499, 1503, 1525, 1532, 1543, 1570, 1594, 1612, 1633, 1659, 1677, 1691, 1744, 2988, 2990, 3022, 3080, 3080, 3109, 3133, 3137, 3178, 3189, 3198, 3199, 3216, 3569, 3596, 3835
Zero-point energy: 191.4 kcal/mol
Entropy at 298.15 K (vibrations below 60 cm^-1 counted as 60): 634.6 J/(mol K)
Rotational constants (GHz): 0.358, 0.163, 0.122

**CNc1ccc(NC)c(C(/N=C\c2ncncc2C=O)=N/O)c1, C15H16N6O2**

Harmonic vibrations (cm^-1): 30, 40, 53, 62, 76, 82, 91, 99, 115, 144, 156, 183, 200, 217, 224, 253, 254, 278, 293, 304, 329, 357, 378, 379, 394, 397, 412, 457, 462, 487, 505, 534, 559, 586, 619, 632, 657, 688, 705, 725, 748, 769, 776, 803, 819, 869, 889, 896, 912, 923, 936, 947, 996, 1001, 1021, 1057, 1081, 1106, 1139, 1143, 1154, 1155, 1184, 1190, 1200, 1222, 1246, 1264, 1281, 1299, 1323, 1339, 1354, 1386, 1404, 1416, 1429, 1431, 1466, 1470, 1481, 1488, 1497, 1498, 1525, 1532, 1542, 1571, 1580, 1622, 1630, 1666, 1678, 1684, 1751, 2958, 2991, 2996, 3061, 3078, 3133, 3135, 3160, 3169, 3174, 3195, 3199, 3213, 3597, 3603, 3838
Zero-point energy: 191.1 kcal/mol
Entropy at 298.15 K (vibrations below 60 cm^-1 counted as 60): 635.0 J/(mol K)
Rotational constants (GHz): 0.344, 0.258, 0.241